**Enthalpies of isomers, calculated (isolated molecules, 298.15 K)**

C11H10N2O (±0.6 kcal/mol):

isomer	ΔH relative to the lowest isomer listed (kcal/mol)
c1cc(-c2ccc([C@H]3CO3)[nH]2)ccn1	46.7
C=Cc1cc2cccc(C(N)=O)c2[nH]1	0.0

C9H17BF3N3O6S (±0.3 kcal/mol):

isomer	ΔH relative to the lowest isomer listed (kcal/mol)
CC(=O)N[C@]1(F)CCN[C@H](B(OC(F)F)O[C@@H](O)S(C)(=O)=O)N1	0.0
CC(=O)N[C@]1(F)CCN[C@@H](B(OC(F)F)O[C@H](O)S(C)(=O)=O)N1	7.9
CC(=O)N[C@]1(F)CCN[C@@H](B(OC(F)F)O[C@@H](O)S(C)(=O)=O)N1	8.9
CC(=O)N[C@]1(F)CCN[C@H](B(OC(F)F)O[C@H](O)S(C)(=O)=O)N1	3.9

C7H10O4 (±0.2 kcal/mol):

isomer	ΔH relative to the lowest isomer listed (kcal/mol)
CO/C=C\C(=O)COC(C)=O	2.6
CO/C=C/C(=O)COC(C)=O	0.0

C9H19BO3S (±0.2 kcal/mol):

isomer	ΔH relative to the lowest isomer listed (kcal/mol)
CC(C)(C)[C@H]1CCOC[C@@]1(S)B(O)O	1.8
CC(C)(C)[C@H]1CCOC[C@]1(S)B(O)O	0.0

C7H6N4O5 (±0.7 kcal/mol):

isomer	ΔH relative to the lowest isomer listed (kcal/mol)
Cc1noc(OC(=O)c2onnc2CO)n1	33.7
CC(=O)Nc1nc(C(=O)O)cc([N+](=O)[O-])n1	0.0
O=C(Nc1ccc([N+](=O)[O-])cc1)N[N+](=O)[O-]	79.9

C12H14BNO2 (±0.3 kcal/mol):

isomer	ΔH relative to the lowest isomer listed (kcal/mol)
Nc1ccc(/C=C/C=C/C=C/B(O)O)cc1	0.0
Nc1ccc(/C=C/C=C/C=C\B(O)O)cc1	1.4
Nc1ccc(/C=C/C=C\C=C\B(O)O)cc1	1.4
Nc1ccc(/C=C/C=C\C=C/B(O)O)cc1	3.4

C5H12O2Si (±0.18 kcal/mol):

isomer	ΔH relative to the lowest isomer listed (kcal/mol)
COC/C=C/[C@H](O)[SiH3]	0.0
COC/C=C\[C@H](O)[SiH3]	0.7

C8H6FNO2 (±0.2 kcal/mol):

isomer	ΔH relative to the lowest isomer listed (kcal/mol)
O=Cc1cc(F)cc(/C=N\O)c1	2.2
O=Cc1cc(F)cc(/C=N/O)c1	0.0